## Geometry, calculated (gas phase, Å, at the energy minimum)

22
C7H11N3O
H 0.84 2.49 -0.54
H -2.86 -1.21 1.18
C -3.87 -0.55 -0.53
C -2.65 -1.05 0.12
C 1.62 1.05 1.54
N -4.82 -0.13 -1.02
H -1.59 0.81 0.18
H 1.26 0.23 -1.62
H -2.37 -2.01 -0.31
O -0.19 -1.75 -0.97
H 2.06 -1.81 0.14
N 0.12 1.80 -0.70
C 2.60 -0.89 0.33
H 2.30 0.89 2.37
C 1.65 0.26 0.47
H -0.29 2.00 -1.60
C 0.71 0.47 -0.70
H 3.27 -0.73 -0.52
C -0.38 -0.60 -0.61
H 3.20 -1.00 1.23
N -1.54 -0.16 -0.07
H 0.91 1.87 1.63
SMILES: C=C(C)[C@H](N)C(=O)NCC#N

21
C9H7BrO4
C -0.13 2.46 1.71
Br -1.31 3.14 3.01
H 0.19 -3.23 -0.32
C -0.75 -2.69 -0.20
C -0.31 1.17 1.24
H 2.25 1.07 -0.98
O -1.54 -3.84 -2.07
O 1.13 -1.16 -1.14
O -1.87 -1.62 -2.04
H -1.38 -3.23 0.51
C 0.57 0.68 0.28
O -0.54 -1.40 0.34
C 0.44 -0.70 -0.27
C -1.45 -2.62 -1.53
H 1.01 4.27 1.60
C 1.76 2.77 0.26
C 1.60 1.47 -0.22
C 0.89 3.27 1.23
H -1.11 0.55 1.62
H -2.01 -3.74 -2.91
H 2.55 3.39 -0.12
SMILES: O=C(O)COC(=O)c1cccc(Br)c1

26
C9H13NO3
C 1.02 2.10 4.59
H -1.15 2.32 0.13
H 1.11 3.15 4.31
C 0.91 1.26 3.35
C -0.41 1.37 2.60
C -0.18 -0.74 -1.31
C -0.76 1.31 0.13
C -0.02 -2.74 -4.51
N -0.22 -1.15 -2.68
H -0.71 2.41 2.52
H -0.44 -1.92 -5.09
H -0.57 -0.48 -3.35
O 1.80 0.55 2.95
H 0.84 -0.77 -0.92
H 0.97 -2.98 -4.88
C -0.72 0.67 -1.20
H 0.13 2.00 5.21
H -0.65 -3.62 -4.63
H 0.03 -0.30 1.24
C 0.08 -2.42 -3.04
O 0.44 -3.25 -2.21
O -1.12 1.26 -2.18
H -1.16 0.88 3.23
H 1.91 1.80 5.15
C -0.37 0.71 1.26
H -0.76 -1.42 -0.69
SMILES: CC(=O)C/C=C/C(=O)CNC(C)=O

21
C8H9BO3
O 0.52 -1.30 -0.78
H -0.39 -3.42 -1.99
C -1.28 0.87 -0.01
H -3.10 2.00 -0.16
O 2.12 -0.56 0.88
H 0.40 -2.37 -3.16
H 1.27 1.54 2.11
C 0.58 -3.06 -2.34
B 0.94 -0.42 0.25
H -2.44 3.61 1.59
C -1.77 2.81 1.32
H -1.57 0.16 -0.78
C -0.54 2.68 1.96
C -2.14 1.90 0.33
C 1.26 -2.33 -1.23
H 1.19 -3.89 -2.67
H 2.60 -1.33 0.52
C -0.04 0.72 0.62
C 0.31 1.65 1.61
O 2.34 -2.63 -0.78
H -0.26 3.39 2.73
SMILES: CC(=O)OB(O)c1ccccc1

48
C15H24ClFN4O2S
C 0.59 -1.87 1.24
C 0.68 -2.94 3.80
H -3.46 0.17 -0.87
H 0.34 -1.41 -2.73
H 0.53 -3.88 4.32
C 1.53 0.34 -0.08
H 1.47 -0.09 -2.72
F -3.80 2.59 -1.67
H 3.47 0.48 -1.82
C -2.75 2.89 -0.81
N 0.10 -1.86 4.53
H -3.15 3.46 0.03
N 1.35 -1.00 1.90
C 1.72 2.80 -0.12
S -0.01 -3.27 2.12
H -1.05 -2.43 -1.69
C -0.54 0.54 -2.76
H -0.48 0.50 -3.86
H 2.50 3.08 0.59
O -0.28 1.86 -2.34
H 0.01 -3.67 -1.02
H -1.37 -3.11 -0.10
C 0.76 -0.61 -0.79
H 1.67 3.56 -0.90
H 1.75 -2.75 3.67
C -2.08 1.64 -0.29
C 0.54 -0.44 -2.28
H -1.49 -2.55 5.48
H -1.75 -2.32 3.88
H 0.32 -0.98 4.08
H 0.60 1.84 -1.91
H 3.55 2.25 -1.92
C -2.38 0.32 -0.94
H -2.01 3.48 -1.35
C 3.35 1.41 -1.26
C 0.27 -1.73 -0.12
Cl 2.87 1.05 2.18
H 0.76 2.76 0.39
N -1.31 -1.93 4.71
C -1.99 0.21 -2.42
H -2.61 0.91 -2.99
C -0.58 -2.79 -0.78
C 1.81 0.04 1.25
H -1.90 -0.45 -0.33
H -2.24 -0.79 -2.78
O -1.35 1.75 0.68
H 4.08 1.42 -0.44
N 1.98 1.51 -0.77
SMILES: Cc1c(SCNN)nc(Cl)c(N(C)C)c1C[C@H](O)CCC(=O)CF